# Reaction energies, computed (gas phase, 298.15 K, ±0.6 kcal/mol)

reaction	ΔH (kcal/mol)	Gibbs energy of reaction (kcal/mol)	log10 K
O=NCCc1ccco1 + ClCl (chlorine) = O=NC(Cl)Cc1ccco1 + Cl (hydrogen chloride)	-27.8	-27.3	20.0
O=NCCc1cccs1 + ClCl (chlorine) = O=NCC(Cl)c1cccs1 + Cl (hydrogen chloride)	-27.0	-26.3	19.3
C#CC(C)N=[N+]=[N-] + ClCl (chlorine) = C#CC(C)(Cl)N=[N+]=[N-] + Cl (hydrogen chloride)	-28.9	-28.2	20.6
C=CC(C)N=[N+]=[N-] + Br (hydrogen bromide) = CC(CCBr)N=[N+]=[N-]	-18.1	-7.0	5.1
C=CCCCN=[N+]=[N-] + [H][H] (hydrogen) = C=CCCCN + N#N (nitrogen)	-75.3	-77.0	56.4
CC#CC(C)N=[N+]=[N-] + C#C (acetylene) = CC#CC(C)n1ccnn1	-65.4	-52.7	38.6
CC(=O)CC(C)N=[N+]=[N-] + [H][H] (hydrogen) = CC(=O)CC(C)N + N#N (nitrogen)	-77.3	-79.1	58.0
CC(=O)CCCN=[N+]=[N-] + C (methane) = CC (ethane) + [N-]=[N+]=NCCCC=O	10.2	9.7	-7.1